Electron affinities of radicals (calculated, isolated molecules, 298.15 K, ±0.5 kcal/mol)

| radical | anion | electron affinity (kcal/mol) |
| --- | --- | --- |
| C=CC1CCCC(OS([O])(=O)=O)C1 | C=CC1CCCC(OS(=O)(=O)[O-])C1 | 110.6 |
| [CH2]S(=O)(=O)OC1CCCC(C=C)C1 | C=CC1CCCC(OS([CH2-])(=O)=O)C1 | 56.3 |
| C=CC1CCCC([S])C1 | C=CC1CCCC([S-])C1 | 50.7 |
| [CH2]C(=O)C1CCCC(Br)C1 | [CH2-]C(=O)C1CCCC(Br)C1 | 50.4 |
| CC(=O)[C]1CCCC(Br)C1 | CC(=O)[C-]1CCCC(Br)C1 | 44.0 |
| [CH2]C(=O)C1CCCC(C#N)C1 | [CH2-]C(=O)C1CCCC(C#N)C1 | 53.0 |
| CC(=O)[C]1CCCC(C#N)C1 | CC(=O)[C-]1CCCC(C#N)C1 | 45.8 |
| CC(=O)C1CCC[C](C#N)C1 | CC(=O)C1CCC[C-](C#N)C1 | 34.8 |
| [CH2]C(=O)C1CCCC(C(=O)O)C1 | [CH2-]C(=O)C1CCCC(C(=O)O)C1 | 48.2 |
| CC(=O)C1CCC[C](C(=O)O)C1 | CC(=O)C1CCC[C-](C(=O)O)C1 | 42.0 |
| CC(=O)C1CCCC(C([O])=O)C1 | CC(=O)C1CCCC(C(=O)[O-])C1 | 84.9 |
| [CH2]C(=O)C1CCCC(C(C)=O)C1 | [CH2-]C(=O)C1CCCC(C(C)=O)C1 | 48.0 |
| CC(=O)[C]1CCCC(C(C)=O)C1 | CC(=O)[C-]1CCCC(C(C)=O)C1 | 40.9 |
| CC(=O)[C]1CCCC(C(C)C)C1 | CC(=O)[C-]1CCCC(C(C)C)C1 | 35.3 |
| [CH2]C(=O)C1CCCC(C(F)(F)F)C1 | [CH2-]C(=O)C1CCCC(C(F)(F)F)C1 | 50.6 |
| CC(=O)[C]1CCCC(C(F)(F)F)C1 | CC(=O)[C-]1CCCC(C(F)(F)F)C1 | 42.2 |
| [CH2]C(=O)C1CCCC(C)C1 | [CH2-]C(=O)C1CCCC(C)C1 | 43.0 |
| CC(=O)[C]1CCCC(C)C1 | CC(=O)[C-]1CCCC(C)C1 | 34.6 |
| [CH2]C(=O)C1CCCC(CO)C1 | [CH2-]C(=O)C1CCCC(CO)C1 | 45.3 |
| CC(=O)[C]1CCCC(CO)C1 | CC(=O)[C-]1CCCC(CO)C1 | 38.8 |
| CC(=O)C1CCCC(C[O])C1 | CC(=O)C1CCCC(C[O-])C1 | 52.7 |